Calculated conformers (isolated molecules, atoms numbered as in the SMILES, hydrogens last, from a machine-learned potential, ±0.4 kJ/mol)

**Cc1ccc(CC(=O)OCS(C)(=O)=O)cc1**

| conformer | shape | energy above the lowest (kJ/mol) |
| --- | --- | --- |
| 1 | C4-C5-C6-C7 79°; C5-C6-C7-O8 92°; C6-C7-O9-C10 168°; C7-O9-C10-S11 -98°; O9-C10-S11-C12 65° | 0.0 |
| 2 | C4-C5-C6-C7 -114°; C5-C6-C7-O8 -127°; C6-C7-O9-C10 -166°; C7-O9-C10-S11 95°; O9-C10-S11-C12 54° | 3.2 |
| 3 | C4-C5-C6-C7 -61°; C5-C6-C7-O8 124°; C6-C7-O9-C10 167°; C7-O9-C10-S11 -96°; O9-C10-S11-C12 -52° | 3.2 |
| 4 | C4-C5-C6-C7 114°; C5-C6-C7-O8 127°; C6-C7-O9-C10 166°; C7-O9-C10-S11 -95°; O9-C10-S11-C12 -54° | 3.4 |
| 5 | C4-C5-C6-C7 98°; C5-C6-C7-O8 95°; C6-C7-O9-C10 174°; C7-O9-C10-S11 93°; O9-C10-S11-C12 -77° | 8.5 |

**Cc1ccc(CC(=O)OCc2ccco2)cc1**

| conformer | shape | energy above the lowest (kJ/mol) |
| --- | --- | --- |
| 1 | C4-C5-C6-C7 -88°; C5-C6-C7-O8 91°; C6-C7-O9-C10 167°; C7-O9-C10-C11 -80°; O9-C10-C11-C12 94° | 0.0 |
| 2 | C4-C5-C6-C7 88°; C5-C6-C7-O8 93°; C6-C7-O9-C10 168°; C7-O9-C10-C11 -79°; O9-C10-C11-C12 92° | 0.0 |
| 3 | C4-C5-C6-C7 -60°; C5-C6-C7-O8 100°; C6-C7-O9-C10 167°; C7-O9-C10-C11 -77°; O9-C10-C11-C12 95° | 0.7 |
| 4 | C4-C5-C6-C7 130°; C5-C6-C7-O8 105°; C6-C7-O9-C10 166°; C7-O9-C10-C11 -76°; O9-C10-C11-C12 97° | 1.1 |
| 5 | C4-C5-C6-C7 -96°; C5-C6-C7-O8 -96°; C6-C7-O9-C10 -178°; C7-O9-C10-C11 -82°; O9-C10-C11-C12 94° | 1.7 |

**Cc1ccc(COC(=O)CCCl)cc1**

| conformer | shape | energy above the lowest (kJ/mol) |
| --- | --- | --- |
| 1 | C4-C5-C6-O7 -100°; C5-C6-O7-C8 83°; C6-O7-C8-O9 4°; O7-C8-C10-C11 -179°; C8-C10-C11-Cl12 -179° | 0.0 |
| 2 | C4-C5-C6-O7 81°; C5-C6-O7-C8 84°; C6-O7-C8-O9 4°; O7-C8-C10-C11 -175°; C8-C10-C11-Cl12 -179° | 0.1 |
| 3 | C4-C5-C6-O7 88°; C5-C6-O7-C8 88°; C6-O7-C8-O9 2°; O7-C8-C10-C11 153°; C8-C10-C11-Cl12 -71° | 1.1 |
| 4 | C4-C5-C6-O7 81°; C5-C6-O7-C8 84°; C6-O7-C8-O9 4°; O7-C8-C10-C11 139°; C8-C10-C11-Cl12 -67° | 1.2 |
| 5 | C4-C5-C6-O7 -89°; C5-C6-O7-C8 180°; C6-O7-C8-O9 0°; O7-C8-C10-C11 180°; C8-C10-C11-Cl12 180° | 2.9 |

**N#CCC(=O)OCC(=O)O**

| conformer | shape | energy above the lowest (kJ/mol) |
| --- | --- | --- |
| 1 | C2-C3-C4-O5 -141°; C3-C4-O6-C7 173°; C4-O6-C7-C8 -74°; O6-C7-C8-O9 -2°; C7-C8-O10-H15 179° | 0.0 |
| 2 | C2-C3-C4-O5 1°; C3-C4-O6-C7 -177°; C4-O6-C7-C8 70°; O6-C7-C8-O9 -171°; C7-C8-O10-H15 -180° | 5.9 |
| 3 | C2-C3-C4-O5 0°; C3-C4-O6-C7 -180°; C4-O6-C7-C8 180°; O6-C7-C8-O9 0°; C7-C8-O10-H15 180° | 9.7 |
| 4 | C2-C3-C4-O5 3°; C3-C4-O6-C7 -180°; C4-O6-C7-C8 167°; O6-C7-C8-O9 160°; C7-C8-O10-H15 -178° | 13.3 |